Computed conformers (isolated molecules, atoms numbered as in the SMILES, hydrogens last, from a machine-learned potential, ±0.4 kJ/mol)

CC(=O)Cc1cc(OC(F)(F)F)[nH]n1:

conformer,shape,energy above the lowest (kJ/mol)
1,C1-C2-C4-C5 77°; C2-C4-C5-C6 65°; C6-C7-O8-C9 -64°; C7-O8-C9-F10 -177°,0.00
2,C1-C2-C4-C5 -77°; C2-C4-C5-C6 -69°; C6-C7-O8-C9 1°; C7-O8-C9-F10 -180°,0.73
3,C1-C2-C4-C5 -77°; C2-C4-C5-C6 -70°; C6-C7-O8-C9 -12°; C7-O8-C9-F10 -179°,0.79
4,C1-C2-C4-C5 50°; C2-C4-C5-C6 71°; C6-C7-O8-C9 -1°; C7-O8-C9-F10 60°,1.35
5,C1-C2-C4-C5 159°; C2-C4-C5-C6 54°; C6-C7-O8-C9 -12°; C7-O8-C9-F10 62°,3.28

C/N=C(/CCl)c1ccc(C)cc1:

conformer,shape,energy above the lowest (kJ/mol)
1,N2-C3-C4-Cl5 -118°; N2-C3-C6-C7 60°,0.00
2,N2-C3-C4-Cl5 118°; N2-C3-C6-C7 -64°,0.10

CC(C)[C@@H]1[C@H](CCCc2nnns2)CCN[C@H]1CCCO:

conformer,shape,energy above the lowest (kJ/mol)
1,C1-C2-C4-C5 142°; C4-C5-C6-C7 176°; C5-C6-C7-C8 -58°; C6-C7-C8-C9 -176°; C7-C8-C9-N10 96°; C2 on C4 axial; C6 on C5 equatorial; C18 on C17 axial,0.00
2,C1-C2-C4-C5 93°; C4-C5-C6-C7 -178°; C5-C6-C7-C8 -175°; C6-C7-C8-C9 -61°; C7-C8-C9-N10 116°; C2 on C4 equatorial; C6 on C5 axial; C18 on C17 equatorial,0.24
3,C1-C2-C4-C5 62°; C4-C5-C6-C7 172°; C5-C6-C7-C8 94°; C6-C7-C8-C9 63°; C7-C8-C9-N10 59°; C2 on C4 axial; C6 on C5 equatorial; C18 on C17 axial,3.20
4,C1-C2-C4-C5 -54°; C4-C5-C6-C7 -179°; C5-C6-C7-C8 -79°; C6-C7-C8-C9 70°; C7-C8-C9-N10 54°; hydrogen bond O21-H···N16 1.90 Å,4.92
5,C1-C2-C4-C5 -83°; C4-C5-C6-C7 172°; C5-C6-C7-C8 -60°; C6-C7-C8-C9 -175°; C7-C8-C9-N10 89°; C2 on C4 axial; C6 on C5 equatorial; C18 on C17 axial,4.97

O=C(Oc1nc2c(F)nncc2[nH]1)[C@@]12CCCC[C@@H]1CCNCC2:

conformer,shape,energy above the lowest (kJ/mol)
1,O1-C2-O3-C4 -8°; C2-O3-C4-N5 -175°; O1-C2-C14-C15 -91°; C2 on C14 equatorial; C24 on C14 axial; C20 on C19 equatorial; hydrogen bond N13-H···O1 1.98 Å,0.00
2,O1-C2-O3-C4 10°; C2-O3-C4-N5 175°; O1-C2-C14-C15 77°; C2 on C14 equatorial; C24 on C14 axial; C20 on C19 equatorial; hydrogen bond N13-H···O1 1.97 Å,2.89
3,O1-C2-O3-C4 16°; C2-O3-C4-N5 171°; O1-C2-C14-C15 71°; hydrogen bond N13-H···O1 1.96 Å,13.90
4,O1-C2-O3-C4 0°; C2-O3-C4-N5 -179°; O1-C2-C14-C15 23°; C2 on C14 axial; C24 on C14 equatorial; C20 on C19 axial; hydrogen bond N13-H···O1 1.98 Å,22.95

O=C(Oc1nc2c(F)nncc2[nH]1)[C@@]12CCCC[C@H]1CCNCC2:

conformer,shape,energy above the lowest (kJ/mol)
1,O1-C2-O3-C4 -1°; C2-O3-C4-N5 -179°; O1-C2-C14-C15 -107°; C2 on C14 axial; C24 on C14 equatorial; C20 on C19 equatorial; hydrogen bond N13-H···O1 1.99 Å,0.00
2,O1-C2-O3-C4 0°; C2-O3-C4-N5 178°; O1-C2-C14-C15 78°; C2 on C14 axial; C24 on C14 equatorial; C20 on C19 equatorial; hydrogen bond N13-H···O1 1.99 Å,2.45
3,O1-C2-O3-C4 1°; C2-O3-C4-N5 -180°; O1-C2-C14-C15 80°; C2 on C14 axial; C24 on C14 equatorial; C20 on C19 equatorial; hydrogen bond N13-H···O1 1.99 Å,8.76

C#C[C@@H]1CC[C@](F)(C(=O)c2cnc(Cl)cn2)C1:

conformer,shape,energy above the lowest (kJ/mol)
1,C5-C6-C8-O9 121°; C6-C8-C10-C11 -178°,0.00
2,C5-C6-C8-O9 -106°; C6-C8-C10-C11 158°,0.33
3,C5-C6-C8-O9 -21°; C6-C8-C10-C11 -154°,0.95
4,C5-C6-C8-O9 -15°; C6-C8-C10-C11 -160°,1.28
5,C5-C6-C8-O9 117°; C6-C8-C10-C11 180°,4.20